Geometry (computed, isolated molecules, Å, at the energy minimum):

**CN(/C=C\c1ccc(N)cc1)CN, C10H15N3**

28
CN(/C=C\c1ccc(N)cc1)CN
N -0.3304 -3.8342 -2.6330
C -0.4649 -2.5436 -2.1144
H -2.5954 -2.4663 -2.3718
H 0.5761 -4.0272 -3.0250
C 0.6485 -1.8481 -1.6372
H 1.9812 3.4385 1.0790
H 0.3858 -0.3680 1.3994
H 1.7382 0.1563 2.3967
C -0.9317 1.3628 -0.4016
C -0.1580 2.0604 0.4518
H -1.0645 -4.1007 -3.2677
H 1.1018 3.1754 2.5911
H -0.4353 3.0933 0.6435
C -0.7460 0.0142 -0.9416
H -1.0719 0.8360 2.8023
N -0.1426 0.6095 3.1312
H 1.3853 -0.0700 -0.7058
C -1.8500 -0.6858 -1.4387
C 0.5093 -0.5956 -1.0605
C -1.7201 -1.9441 -2.0070
H -1.8075 1.8894 -0.7610
H 2.6017 2.2850 2.2584
C 1.6944 2.6836 1.8077
H 0.1567 1.3514 3.7491
C 0.7619 0.4471 2.0104
H -2.8315 -0.2325 -1.3796
H 1.6306 -2.2967 -1.7190
N 0.9784 1.6099 1.1431

Rotational constants (GHz): 1.745, 0.393, 0.376

**CN(/C=C/c1ccc(N)cc1)Cc1cccs1, C14H16N2S**

33
CN(/C=C/c1ccc(N)cc1)Cc1cccs1
C 0.3015 -2.3343 3.8313
H 1.7079 0.4363 -2.2646
H 2.4601 -0.9087 3.1519
C -0.1510 1.2307 -1.5232
C -1.3663 -3.2859 2.5414
S -0.4030 -2.4703 1.3842
H 1.1946 1.0035 3.6852
H 0.7798 2.1408 2.3951
H 1.6484 -0.3348 -0.2044
H 2.4873 -1.4950 1.4920
C 0.1614 1.1567 -0.0949
H -1.3420 -3.5561 4.6815
C 1.8579 -1.0272 2.2501
N -1.2589 1.3374 -5.6062
H -0.3099 0.7894 2.7692
H 1.0645 0.5006 -4.6201
C -1.7461 1.8037 -3.2707
H -1.9464 2.0358 -5.8372
H -0.4372 1.7801 0.5567
C -1.3849 1.7459 -1.9321
C 1.0974 0.3478 0.4334
C -0.8783 -3.1280 3.8066
H -2.2429 -3.8276 2.2293
C 0.7232 0.7989 -2.5275
C 0.6893 -1.9083 2.5902
H 0.8486 -2.0871 4.7298
N 1.4932 0.2955 1.7619
H -0.4854 1.3724 -6.2495
C 0.3676 0.8465 -3.8669
C 0.7407 1.0967 2.7005
H -2.0817 2.0990 -1.1823
H -2.7144 2.1982 -3.5518
C -0.8751 1.3473 -4.2590

Rotational constants (GHz): 0.914, 0.183, 0.168

**CN(/C=C/c1ccc([N+](=O)[O-])cc1)CC1CC1, C13H16N2O2**

33
CN(/C=C/c1ccc([N+](=O)[O-])cc1)CC1CC1
C 1.4998 -0.3307 2.5022
H 4.5327 -1.1271 0.9492
H -2.5912 -0.4156 0.3037
C 1.9065 1.7591 1.2510
H 3.6781 -3.0395 2.3529
H 4.2449 0.0078 2.3427
H 0.6472 -0.9079 2.8646
C 3.4404 -2.0343 2.6628
C -3.6119 -0.4544 -1.5596
C -2.5589 0.7422 -3.3838
C -0.3238 0.9963 -0.3837
H -2.5855 1.0678 -4.4116
N -4.7137 -0.3768 -3.7541
H 2.5159 1.4637 0.3902
C 2.4868 -1.2404 1.8181
O -5.6119 -1.0636 -3.2849
H 1.9746 0.1301 3.3721
C 3.9487 -0.8937 1.8258
C -0.0286 0.3933 0.7895
H -0.6857 1.6587 -2.9293
C -2.5568 -0.1116 -0.7325
N 0.9787 0.7269 1.6516
H -0.6318 -0.4379 1.1363
O -4.6867 0.0337 -4.9069
H 3.3953 -1.8868 3.7323
H 0.3275 1.7668 -0.7738
H -4.4482 -1.0305 -1.1966
C -1.4706 0.6418 -1.2082
H 1.3549 2.6622 0.9930
C -3.5982 -0.0249 -2.8798
H 2.5674 1.9823 2.0854
C -1.5064 1.0683 -2.5447
H 2.1106 -1.7248 0.9261

Rotational constants (GHz): 1.376, 0.147, 0.142

**CN(/C=C\c1ccc([N+](=O)[O-])cc1)CC1CC1, C13H16N2O2**

33
CN(/C=C\c1ccc([N+](=O)[O-])cc1)CC1CC1
H 0.5271 -0.7886 -5.0730
H 0.0752 0.9850 -3.4254
C 0.5362 0.8533 1.7730
H 1.3789 -2.3095 -4.5511
C 0.9435 -0.8868 -2.8992
C -0.7513 -1.0808 2.4895
H -0.8647 1.3546 4.8493
C 0.7607 -1.4719 -4.2692
H -1.5429 1.1569 -1.8494
H 1.6800 -1.3600 -2.2627
H -1.1993 -0.1438 -0.7012
C -0.2885 -1.6875 -3.2138
H -0.3811 -2.6731 -2.7848
C -0.5992 0.8688 3.9236
H -1.1284 1.5377 -0.1674
H 2.2310 2.0969 1.2583
H -1.1178 -2.0832 2.3339
C 1.4332 1.4420 -0.5292
H 1.7779 1.0836 -2.9719
C 0.8280 0.6052 -2.7265
N -1.9360 -1.0641 4.6406
C -0.9211 0.8695 -1.0003
H 0.3531 -0.9785 0.6642
C -1.0775 -0.4066 3.6570
N 0.4626 1.0045 -1.3842
O -2.3499 -2.1854 4.3773
H 0.5848 2.4806 3.1743
H -1.2191 -1.1484 -3.3205
C 0.0578 -0.4489 1.5590
O -2.1941 -0.4549 5.6699
C 1.4328 1.5088 0.8247
H 2.3002 1.8395 -1.0471
C 0.2077 1.4853 2.9823

Rotational constants (GHz): 0.978, 0.204, 0.177

**CN(/C=C\c1ccc([N+](=O)[O-])cc1)CCF, C11H13FN2O2**

29
CN(/C=C\c1ccc([N+](=O)[O-])cc1)CCF
C -0.3851 1.2264 1.7221
C 1.0610 1.6763 -0.2346
H 1.2029 -2.3437 2.2205
H -0.8373 1.7747 2.5435
C 0.1055 -1.1045 0.8511
H 1.7055 -4.1072 0.5436
C 0.8438 -2.2435 1.2054
H 1.6445 2.5684 -0.4630
H 0.0316 4.0107 0.0618
C -0.0971 -1.9909 -1.4022
C 0.6571 -3.0887 -1.0159
H 1.7100 0.9397 0.2337
H -2.3897 4.1520 -0.4641
C -0.6616 3.2977 0.5107
C -1.8932 3.1871 -0.3596
O 1.6256 -5.0839 -1.6358
N 0.9447 -4.1342 -1.9981
F -1.5230 2.7570 -1.6267
C 1.1304 -3.2338 0.2805
C -0.2379 -0.1110 1.8673
O 0.4870 -3.9988 -3.1246
C -0.3694 -1.0063 -0.4656
H -0.4692 -1.9287 -2.4127
H -0.9856 -0.1636 -0.7468
N 0.0171 2.0398 0.6970
H -0.9697 3.6908 1.4842
H 0.6876 1.2625 -1.1729
H -2.5906 2.4534 0.0448
H -0.4449 -0.4979 2.8563

Rotational constants (GHz): 1.104, 0.243, 0.212

**CN(/C=C\c1ccccc1)CC(F)(F)F, C11H12F3N**

27
CN(/C=C\c1ccccc1)CC(F)(F)F
H -2.2360 -3.0078 -2.9474
H -1.3255 1.1755 -2.9902
C 0.0302 -0.4602 1.7523
C -1.2073 -1.0138 -0.3904
H -0.0270 -0.4786 2.8358
C -1.1143 0.1880 -1.1014
H 1.4625 -1.1400 -0.3033
C -1.7953 -0.9143 -3.1354
C 1.7482 -0.1324 -0.0104
H -0.8383 1.0926 -0.5749
F 0.0203 2.6823 2.0702
F 1.5410 2.9049 0.5627
F 1.9720 3.4266 2.6133
H 2.8343 -0.0811 0.0724
C 1.3272 2.5490 1.8355
H 1.6090 0.9353 3.1623
C 1.8081 1.1362 2.1087
H 1.4280 0.5536 -0.7963
C -1.4002 0.2359 -2.4607
C -1.6319 -2.1572 -1.0766
H -2.0192 -0.8762 -4.1918
H 2.8873 1.1324 1.9500
H -1.7277 -3.0903 -0.5368
N 1.1746 0.1567 1.2855
H -1.6538 -1.6382 1.6465
C -1.9172 -2.1107 -2.4350
C -0.9488 -1.0684 1.0551

Rotational constants (GHz): 1.337, 0.309, 0.285